# Calculated conformers (isolated molecules, atoms numbered as in the SMILES, hydrogens last, ±0.004 eV)

## CN(C)[C@]1(Cl)CCC[C@@H](C#N)N[C@@H]1NO

conformer: shape, energy above the lowest (eV)
1: C1-N2-C4-Cl5 -62°; N12-C13-N14-O15 80°; C13-N14-O15-H32 -96°, 0.000
2: C1-N2-C4-Cl5 -66°; N12-C13-N14-O15 87°; C13-N14-O15-H32 -125°, 0.022
3: C1-N2-C4-Cl5 -63°; N12-C13-N14-O15 82°; C13-N14-O15-H32 -133°, 0.074
4: C1-N2-C4-Cl5 89°; N12-C13-N14-O15 54°; C13-N14-O15-H32 111°; hydrogen bond N12-H···O15 2.15 Å, 0.077
5: C1-N2-C4-Cl5 -176°; N12-C13-N14-O15 44°; C13-N14-O15-H32 111°; hydrogen bond N12-H···O15 2.10 Å, 0.164

## CN(C)[C@]1(Cl)CCC[C@H]1Oc1cccnc1

1: C1-N2-C4-Cl5 65°; C8-C9-O10-C11 -79°; C9-O10-C11-C12 -177°, 0.000
2: C1-N2-C4-Cl5 66°; C8-C9-O10-C11 -79°; C9-O10-C11-C12 1°, 0.008
3: C1-N2-C4-Cl5 -55°; C8-C9-O10-C11 -82°; C9-O10-C11-C12 -175°, 0.065

## CN(C)[C@]1(Cl)CCC[C@@H]1Oc1cccnc1

1: C1-N2-C4-Cl5 68°; C8-C9-O10-C11 79°; C9-O10-C11-C12 -2°, 0.000
2: C1-N2-C4-Cl5 -65°; C8-C9-O10-C11 79°; C9-O10-C11-C12 176°, 0.004

## CN(C)C1(Cl)CCSCC1

1: C1-N2-C4-Cl5 -66°; N2 on C4 axial; Cl5 on C4 equatorial, 0.000
2: C1-N2-C4-Cl5 -66°; N2 on C4 equatorial; Cl5 on C4 axial, 0.034
3: C1-N2-C4-Cl5 -67°, 0.217
4: C1-N2-C4-Cl5 68°; N2 on C4 equatorial; Cl5 on C4 axial, 0.272